# Calculated geometry and vibrations (gas phase, Å, at the energy minimum)

## C[Si](C)(C)[C@@H]1CO[C@@]23NCOC[C@H]2C[C@@H]3[C@@H]1C(F)(F)F, C13H22F3NO2Si

42
C13H22F3NO2Si
H 4.71 2.36 -0.29
H -3.64 0.19 -0.12
C -1.97 -2.65 2.16
H -0.17 -1.36 -2.04
C 2.50 0.48 -1.99
H -0.46 0.61 1.47
H -1.75 -1.98 3.00
C -3.40 -0.34 0.81
H -2.89 -2.42 -1.72
C -0.14 -0.53 -1.33
H 1.47 3.90 1.54
F -2.27 -0.08 -2.26
O 1.54 0.23 1.13
C -1.11 0.49 -1.89
H 1.74 -0.84 -0.66
F -0.60 1.07 -2.98
N 0.83 2.27 0.41
Si -2.16 -1.71 0.55
H -2.91 -3.17 2.40
H 3.21 -0.32 -2.16
H -3.03 0.39 1.53
H -4.32 -0.76 1.20
H 0.61 2.87 -0.37
H -3.64 -3.40 -0.46
H 2.33 1.01 -2.92
C 1.83 2.91 1.28
F -1.41 1.46 -1.03
H 0.15 -2.04 0.10
O 3.14 3.13 0.74
H 0.21 -0.89 2.16
C 0.18 -0.26 1.28
H 2.42 2.42 -1.27
H 1.92 2.29 2.17
C 2.75 1.49 -0.82
C -0.41 -1.09 0.10
C -2.71 -2.91 -0.76
C 1.27 0.00 -1.17
C 3.79 1.99 0.16
C 1.50 1.04 -0.04
H 4.03 1.24 0.92
H -1.97 -3.69 -0.92
H -1.18 -3.40 2.11

Vibrational wavenumbers, cm⁻¹: 41, 49, 60, 80, 107, 117, 130, 134, 149, 154, 166, 180, 201, 203, 217, 238, 245, 264, 292, 305, 316, 335, 374, 419, 452, 476, 506, 523, 531, 561, 577, 591, 614, 640, 685, 691, 702, 704, 722, 741, 759, 768, 792, 825, 845, 858, 863, 869, 887, 892, 926, 941, 965, 979, 999, 1040, 1052, 1069, 1082, 1083, 1102, 1116, 1148, 1163, 1177, 1185, 1208, 1216, 1217, 1252, 1259, 1277, 1290, 1292, 1300, 1300, 1315, 1320, 1341, 1350, 1357, 1372, 1401, 1402, 1420, 1436, 1455, 1459, 1461, 1465, 1471, 1474, 1481, 1495, 1498, 1506, 1516, 1524, 2984, 3025, 3030, 3030, 3031, 3053, 3058, 3062, 3063, 3082, 3082, 3103, 3105, 3106, 3112, 3117, 3130, 3132, 3138, 3141, 3150, 3524
Zero-point energy: 9.439 eV
Entropy at 298.15 K (vibrations below 60 cm^-1 counted as 60): 613.2 J/(mol K)
Rotational constants (GHz): 0.539, 0.232, 0.201

## C[Si](C)(C)[C@@H]1CO[C@@H]2CC[C@@H]2C1, C10H20OSi

32
C10H20OSi
H 0.14 0.91 1.20
H 3.00 1.80 -1.33
H 1.25 -1.75 -1.13
C -0.12 -0.14 -0.66
H 2.45 0.81 1.51
C -1.33 -1.76 1.66
H 0.71 2.67 -1.20
Si -1.54 -1.26 -0.13
H -2.15 -2.40 1.98
H -1.62 -2.52 -2.27
H -1.31 -0.90 2.32
H -2.42 -3.41 -0.98
C -3.15 -0.33 -0.33
H -4.00 -0.98 -0.11
H 1.46 -1.06 0.48
H 2.35 3.68 0.41
H -0.30 0.11 -1.72
C -0.05 1.17 0.15
H -0.40 -2.32 1.81
H -0.66 -3.39 -1.07
C 1.23 -0.82 -0.57
H 3.86 1.75 0.99
C 1.84 2.78 0.76
C -1.56 -2.79 -1.21
H -1.00 1.71 0.13
C 2.36 1.27 -0.63
C 1.07 2.07 -0.37
C 2.81 1.57 0.81
H -3.27 0.03 -1.35
H 1.28 3.02 1.67
O 2.28 -0.04 -1.13
H -3.20 0.53 0.34

Vibrational wavenumbers, cm⁻¹: 22, 68, 104, 145, 148, 164, 168, 180, 190, 194, 205, 254, 279, 323, 369, 415, 438, 455, 604, 633, 648, 675, 698, 700, 737, 759, 766, 799, 843, 859, 860, 883, 901, 922, 924, 928, 962, 997, 1010, 1074, 1103, 1122, 1148, 1167, 1197, 1207, 1226, 1251, 1259, 1265, 1287, 1288, 1294, 1296, 1320, 1331, 1357, 1382, 1394, 1421, 1459, 1460, 1461, 1471, 1472, 1478, 1484, 1494, 1506, 1514, 2976, 2992, 3014, 3026, 3026, 3027, 3059, 3067, 3075, 3078, 3085, 3095, 3107, 3108, 3110, 3110, 3111, 3112, 3120, 3138
Zero-point energy: 7.678 eV
Entropy at 298.15 K (vibrations below 60 cm^-1 counted as 60): 492.5 J/(mol K)
Rotational constants (GHz): 1.515, 0.483, 0.440

## C[Si](C)(C)[C@@H]1CO[C@@H]2CC[C@H]2C1, C10H20OSi

32
C10H20OSi
C 0.23 1.85 -0.94
C -0.66 -2.72 1.99
H 0.23 4.73 0.26
H 1.63 -3.79 -0.06
H -1.66 -2.37 2.22
C -0.09 2.49 0.40
C 0.10 -0.14 0.50
H 2.37 -2.43 0.77
H -1.07 4.05 -0.77
C -1.26 0.52 0.76
H -0.92 -2.05 -1.96
C 0.82 0.47 -0.75
H 2.03 -2.33 -0.96
H -1.91 0.39 -0.11
H 0.69 -0.15 -1.64
H -0.00 -2.45 2.82
H 1.90 0.52 -0.56
H -1.28 -3.56 -1.12
C -1.23 -2.47 -1.00
H -0.71 1.78 -1.49
H -1.75 0.06 1.62
O -1.19 1.93 1.07
C -0.10 3.86 -0.30
C 0.88 3.20 -1.32
Si -0.04 -2.02 0.37
H 0.80 2.45 1.03
H 0.72 0.05 1.38
C 1.66 -2.70 -0.01
H 0.82 3.52 -2.36
H -0.70 -3.81 1.94
H 1.91 3.27 -0.98
H -2.24 -2.12 -0.79

Vibrational wavenumbers, cm⁻¹: 38, 62, 100, 146, 149, 160, 168, 185, 191, 199, 225, 236, 270, 318, 335, 388, 433, 479, 542, 615, 644, 677, 698, 701, 732, 763, 778, 785, 837, 860, 861, 874, 880, 908, 915, 953, 985, 1018, 1044, 1087, 1094, 1139, 1149, 1169, 1197, 1212, 1223, 1239, 1257, 1266, 1288, 1289, 1293, 1296, 1316, 1335, 1350, 1396, 1408, 1426, 1458, 1460, 1461, 1471, 1472, 1478, 1490, 1497, 1510, 1518, 2970, 2998, 3013, 3023, 3025, 3026, 3027, 3037, 3069, 3075, 3076, 3091, 3106, 3107, 3108, 3110, 3111, 3113, 3134, 3145
Zero-point energy: 7.672 eV
Entropy at 298.15 K (vibrations below 60 cm^-1 counted as 60): 495.1 J/(mol K)
Rotational constants (GHz): 1.623, 0.458, 0.413

## C[Si](C)(C)[C@@H]1CO[C@H]2CC[C@@H]2C1, C10H20OSi

32
C10H20OSi
C 1.13 0.08 0.38
C -3.23 -0.63 1.00
C 1.19 1.29 -1.79
C -1.11 -2.67 0.17
C 3.14 1.45 -1.02
H 2.19 3.22 -1.93
H 1.40 -0.87 -0.09
O -0.16 1.63 -1.87
H 3.87 2.03 -0.47
H -1.91 0.89 -1.19
C -0.86 0.59 -1.18
H 1.47 2.17 0.10
C -0.40 0.33 0.27
H 1.34 0.30 -2.26
H -1.43 -2.62 -0.87
C 2.37 2.18 -2.18
H 3.59 0.53 -1.37
C 1.75 1.23 -0.38
H -0.99 -0.29 3.39
H 1.43 0.03 1.43
H -3.42 0.33 1.46
H -1.68 -3.48 0.64
H -1.48 -1.98 3.36
H 0.17 -1.53 2.93
H -3.82 -1.38 1.52
Si -1.41 -1.06 1.06
H 2.76 2.10 -3.20
H -0.06 -2.96 0.19
H -3.59 -0.59 -0.03
H -0.77 -0.33 -1.77
C -0.87 -1.23 2.85
H -0.62 1.23 0.84

Vibrational wavenumbers, cm⁻¹: 26, 68, 105, 150, 155, 164, 175, 188, 196, 210, 214, 265, 288, 323, 366, 384, 419, 493, 544, 612, 645, 676, 697, 700, 735, 764, 781, 788, 844, 860, 863, 872, 882, 894, 904, 958, 994, 1027, 1042, 1080, 1092, 1147, 1159, 1178, 1200, 1208, 1219, 1236, 1259, 1274, 1287, 1288, 1296, 1306, 1313, 1334, 1352, 1395, 1419, 1436, 1459, 1460, 1462, 1471, 1472, 1478, 1490, 1494, 1501, 1513, 2942, 2972, 2995, 3016, 3025, 3026, 3026, 3032, 3070, 3074, 3077, 3105, 3107, 3107, 3109, 3111, 3112, 3113, 3134, 3145
Zero-point energy: 7.677 eV
Entropy at 298.15 K (vibrations below 60 cm^-1 counted as 60): 490.5 J/(mol K)
Rotational constants (GHz): 1.627, 0.454, 0.409

## C[Si](C)(C)[C@@H]1COC[C@H](/C=N/c2ncccn2)C1, C13H21N3OSi

39
C13H21N3OSi
H -1.89 -1.37 -0.39
H -2.21 0.01 -2.42
H 3.57 -2.66 2.02
C 0.76 -1.31 -2.22
H 4.60 -0.52 0.03
C -2.93 2.68 0.65
Si 2.61 -1.96 -0.15
H 2.13 -1.67 2.27
H -4.38 5.35 2.83
N -3.98 3.35 0.16
H 1.31 -0.36 -2.38
H 1.21 -2.07 -2.87
N -2.34 2.87 1.83
H 0.01 -0.99 1.13
H -5.35 4.82 0.57
H 1.97 -3.36 1.79
H -2.39 3.99 3.55
C 0.84 -1.71 -0.76
C 0.08 -0.68 0.08
C 3.41 -3.32 -1.16
N -2.37 1.72 -0.22
C -1.33 -0.44 -0.49
H 0.61 0.28 0.08
C 2.56 -2.46 1.65
O -0.57 -1.14 -2.67
H 3.14 0.44 0.22
H 0.33 -2.68 -0.66
C -2.02 0.62 0.30
C -4.49 4.28 0.95
H -0.68 0.84 -2.09
C -3.96 4.58 2.20
C -1.22 -0.10 -1.97
H 4.44 -3.50 -0.82
C -2.87 3.83 2.60
H 3.46 -3.06 -2.22
H 2.87 -4.26 -1.06
H 3.66 -0.07 -1.38
H -2.18 0.41 1.37
C 3.59 -0.38 -0.34

Vibrational wavenumbers, cm⁻¹: 18, 21, 33, 65, 84, 102, 111, 145, 156, 160, 162, 178, 182, 192, 208, 219, 257, 258, 322, 350, 357, 410, 429, 435, 502, 534, 552, 570, 631, 643, 676, 698, 700, 711, 743, 763, 796, 812, 823, 859, 861, 863, 882, 891, 911, 917, 958, 969, 1003, 1005, 1007, 1012, 1054, 1096, 1106, 1114, 1125, 1137, 1179, 1190, 1214, 1215, 1285, 1289, 1290, 1296, 1297, 1313, 1316, 1321, 1338, 1352, 1369, 1396, 1405, 1428, 1451, 1459, 1460, 1461, 1470, 1471, 1472, 1478, 1488, 1496, 1507, 1605, 1622, 1709, 2966, 2996, 3004, 3008, 3022, 3026, 3026, 3026, 3041, 3066, 3097, 3107, 3107, 3109, 3110, 3111, 3112, 3126, 3176, 3179, 3224
Zero-point energy: 8.869 eV
Entropy at 298.15 K (vibrations below 60 cm^-1 counted as 60): 602.3 J/(mol K)
Rotational constants (GHz): 0.841, 0.148, 0.133

## C[Si](C)(C)[C@@H]1COC[C@H](/C=N\c2ncccn2)C1, C13H21N3OSi

39
C13H21N3OSi
H 2.53 -1.85 -2.86
C 3.18 0.03 -0.22
C -2.56 -1.96 4.08
H -0.92 -3.17 4.79
H 0.33 -1.16 -0.90
N -2.96 -0.85 3.46
H -1.69 -0.63 0.61
H 4.22 0.28 -0.45
H 0.76 -1.52 3.92
H 1.57 2.31 -3.11
H 3.23 2.35 -2.54
H 0.38 0.67 0.79
H 1.91 2.78 -1.45
H -3.35 -2.63 4.41
O -1.97 -0.45 -2.06
C -2.50 0.41 -1.08
C -1.68 0.38 0.21
C -0.30 -1.36 3.80
H -0.68 0.95 -2.85
C -2.24 1.34 1.21
C -1.98 -0.05 3.04
H 3.70 -0.62 -3.36
C -0.65 -0.07 -2.43
H 3.14 -1.01 0.10
C 2.20 2.10 -2.25
H -2.53 2.32 0.83
Si 2.09 0.31 -1.72
H -0.20 1.81 -0.43
C -0.22 0.76 -0.12
N -0.66 -0.24 3.17
H 2.86 0.65 0.62
H -3.52 0.07 -0.89
H 2.07 -0.61 -4.03
C 0.32 -0.12 -1.25
N -2.39 1.16 2.46
H -2.54 1.44 -1.46
C -1.23 -2.27 4.29
H -0.36 -0.76 -3.22
C 2.65 -0.79 -3.12

Vibrational wavenumbers, cm⁻¹: 17, 20, 31, 53, 70, 96, 123, 133, 149, 161, 165, 181, 190, 193, 200, 219, 276, 312, 339, 349, 379, 404, 414, 434, 497, 549, 556, 600, 629, 646, 674, 676, 698, 701, 738, 764, 800, 809, 832, 857, 861, 862, 866, 888, 911, 921, 946, 973, 1001, 1004, 1006, 1007, 1081, 1095, 1112, 1114, 1128, 1148, 1161, 1198, 1210, 1218, 1280, 1288, 1289, 1294, 1296, 1302, 1317, 1325, 1329, 1358, 1369, 1400, 1418, 1424, 1459, 1460, 1460, 1461, 1467, 1471, 1472, 1478, 1491, 1497, 1508, 1606, 1623, 1726, 2959, 2964, 2991, 3004, 3026, 3026, 3026, 3059, 3088, 3090, 3101, 3103, 3107, 3107, 3109, 3110, 3111, 3112, 3174, 3178, 3225
Zero-point energy: 8.876 eV
Entropy at 298.15 K (vibrations below 60 cm^-1 counted as 60): 600.9 J/(mol K)
Rotational constants (GHz): 0.620, 0.208, 0.182